## Enthalpies of homolysis of N#CC1CCCCC1C#N, computed (gas phase, 298.15 K, machine-learned potential, ±0.5 kcal/mol)

bond: radicals formed | enthalpy of homolysis (kcal/mol)
C-C: [C]#N + N#CC1[CH]CCCC1 | 119.4
C-H: N#C[C]1CCCCC1C#N + [H] | 92.3
C-H: N#CC1[CH]CCCC1C#N + [H] | 101.0
C-H: N#CC1C[CH]CCC1C#N + [H] | 99.8